Bonds broken and formed (computed, gas phase, 298.15 K, bond dissociation enthalpies in kcal/mol, ±0.5 kcal/mol)

CCOCC#N + ammonia, N → ethylamine, CCN + N#CCO
Broken: C-O in CCOCC#N 88.7, N-H in ammonia, N 107.2
Formed: C-N in ethylamine, CCN 85.1, O-H in N#CCO 107.3
ΔH = 195.9 - 192.4 = 3.5 kcal/mol

CS(=O)c1ccc[nH]1 + chloromethane, CCl → methane, C + CS(=O)c1ccc(Cl)[nH]1
Broken: H-C in CS(=O)c1ccc[nH]1 119.9, C-Cl in chloromethane, CCl 83.6
Formed: H-C in methane, C 104.7, C-Cl in CS(=O)c1ccc(Cl)[nH]1 101.1
ΔH = 203.5 - 205.8 = -2.3 kcal/mol

CSC1CN1C + chlorine, ClCl → hydrogen chloride, Cl + CSC1(Cl)CN1C
Broken: H-C in CSC1CN1C 98.4, Cl-Cl in chlorine, ClCl 57.8
Formed: H-Cl in hydrogen chloride, Cl 103.0, C-Cl in CSC1(Cl)CN1C 82.0
ΔH = 156.2 - 185.0 = -28.8 kcal/mol